**Calculated electron affinities of radicals (gas phase, 298.15 K, from a machine-learned potential, ±0.5 kcal/mol)**

| radical | anion | electron affinity (kcal/mol) |
| --- | --- | --- |
| C=C[N]Cc1nncs1 | C=C[N-]Cc1nncs1 | 43.2 |
| C=CC1=CC(C)=C[N]1 | C=Cc1cc(C)c[n-]1 | 47.0 |
| C=CC1=C[N]C=C1 | C=Cc1cc[n-]c1 | 53.2 |
| C=CC1=C[N]N=C1 | C=Cc1cn[n-]c1 | 65.7 |
| C=Cc1cc([S])cnn1 | C=Cc1cc([S-])cnn1 | 73.8 |
| C=Cc1cnnc([O])n1 | C=Cc1cnnc([O-])n1 | 73.9 |
| C=CC1=CN=N[N]1 | C=Cc1cnn[n-]1 | 75.2 |
| C=CC1=C(F)N=N[N]1 | C=Cc1[n-]nnc1F | 79.5 |